# Bonds broken and formed, computed (gas phase, 298.15 K, bond dissociation enthalpies in kJ/mol, ±2 kJ/mol)

CC(C)(C)c1cnc(S)nc1 + [H][H] (hydrogen) -> CC(C)C (isobutane) + Sc1ncccn1; broken C-C in CC(C)(C)c1cnc(S)nc1 424, H-H in [H][H] (hydrogen) 435; formed C-H in CC(C)C (isobutane) 405, C-H in Sc1ncccn1 482; ΔH 859 - 887 = -28 kJ/mol

CC(C)(C)c1cnc([N+](=O)[O-])nc1 + C (methane) -> Cc1nc([N+](=O)[O-])ncc1C(C)(C)C + [H][H] (hydrogen); broken C-H in CC(C)(C)c1cnc([N+](=O)[O-])nc1 446, C-H in C (methane) 438; formed C-C in Cc1nc([N+](=O)[O-])ncc1C(C)(C)C 405, H-H in [H][H] (hydrogen) 435; ΔH 884 - 840 = 44 kJ/mol